Geometry and vibrations (computed, isolated molecules, Å, at the energy minimum)

**CC(=O)NCOC(=O)CP(C)(C)=O, C7H14NO4P**

Harmonic vibrations (cm^-1): 52, 59, 75, 90, 114, 123, 133, 167, 181, 202, 208, 228, 237, 282, 338, 350, 365, 394, 434, 509, 572, 603, 634, 662, 714, 737, 750, 771, 813, 854, 863, 883, 909, 944, 957, 997, 1003, 1069, 1117, 1127, 1177, 1224, 1235, 1268, 1304, 1329, 1334, 1345, 1401, 1432, 1444, 1456, 1459, 1466, 1476, 1484, 1487, 1494, 1539, 1765, 1799, 3042, 3044, 3048, 3075, 3126, 3129, 3133, 3138, 3144, 3148, 3149, 3169, 3200, 3624
Zero-point energy: 5.927 eV
Entropy at 298.15 K (vibrations below 60 cm^-1 counted as 60): 518.2 J/(mol K)
Rotational constants (GHz): 0.979, 0.577, 0.467

27
CC(=O)NCOC(=O)CP(C)(C)=O C7H14NO4P
C -2.6082 -0.8740 -1.6468
C -1.5831 0.1879 -1.9183
O -1.7464 1.3658 -1.6630
N -0.4080 -0.2694 -2.4764
C 0.7259 0.5846 -2.4936
O 1.2661 0.7740 -1.1641
C 1.7946 -0.3382 -0.6225
O 2.0330 -1.3422 -1.2405
C 1.9505 -0.1739 0.8603
P 0.2753 -0.1997 1.6037
C -0.3378 1.4841 1.5290
C 0.5965 -0.5232 3.3431
O -0.6018 -1.1925 0.9482
H -3.5859 -0.4117 -1.5637
H -2.6167 -1.6327 -2.4270
H -2.3433 -1.3435 -0.6985
H -0.2251 -1.2573 -2.4163
H 1.4951 0.1655 -3.1328
H 0.4326 1.5792 -2.8038
H 2.4469 0.7663 1.0990
H 2.5211 -1.0136 1.2501
H -0.5216 1.7521 0.4900
H -1.2817 1.5215 2.0718
H 0.3657 2.1842 1.9780
H 1.0044 -1.5268 3.4478
H -0.3444 -0.4682 3.8883
H 1.2961 0.2017 3.7580

**CC(=O)NCOC(=O)Cc1cccs1, C9H11NO3S**

Harmonic vibrations (cm^-1): 19, 42, 56, 73, 86, 95, 105, 167, 214, 249, 269, 338, 380, 433, 492, 507, 546, 578, 588, 602, 654, 672, 710, 733, 760, 816, 847, 867, 873, 883, 926, 964, 1002, 1003, 1061, 1064, 1093, 1119, 1129, 1173, 1192, 1261, 1282, 1313, 1331, 1337, 1393, 1403, 1436, 1471, 1477, 1479, 1487, 1495, 1539, 1570, 1770, 1788, 3048, 3080, 3122, 3125, 3145, 3168, 3199, 3213, 3225, 3255, 3632
Zero-point energy: 5.295 eV
Entropy at 298.15 K (vibrations below 60 cm^-1 counted as 60): 500.9 J/(mol K)
Rotational constants (GHz): 0.863, 0.506, 0.381

25
CC(=O)NCOC(=O)Cc1cccs1 C9H11NO3S
C -1.4241 -1.2015 2.0344
C -1.2678 -1.6528 0.6074
O -2.1478 -1.5461 -0.2225
N -0.0364 -2.1830 0.2987
C 0.3397 -2.3554 -1.0614
O 0.6565 -1.0938 -1.6883
C 1.7188 -0.4664 -1.1576
O 2.4811 -0.9791 -0.3767
C 1.7504 0.9794 -1.5840
C 0.8027 1.7353 -0.6915
C -0.5575 1.6036 -0.6003
C -1.1203 2.4346 0.4065
C -0.1779 3.1750 1.0631
S 1.3925 2.8623 0.4622
H -0.8173 -1.7871 2.7218
H -2.4707 -1.2652 2.3128
H -1.1105 -0.1583 2.0948
H 0.7115 -2.0632 0.9602
H 1.2019 -3.0108 -1.1238
H -0.5022 -2.7321 -1.6278
H 1.4387 1.0638 -2.6234
H 2.7663 1.3499 -1.4767
H -1.1285 0.9229 -1.2141
H -2.1750 2.4803 0.6296
H -0.3242 3.8877 1.8566

**CC(=O)OCC(=O)OCB(O)O, C5H9BO6**

Harmonic vibrations (cm^-1): 18, 38, 56, 67, 82, 103, 112, 169, 234, 272, 306, 327, 414, 448, 472, 518, 574, 583, 600, 630, 661, 744, 810, 860, 902, 957, 996, 1016, 1036, 1053, 1060, 1073, 1132, 1224, 1248, 1276, 1300, 1314, 1408, 1419, 1426, 1471, 1472, 1481, 1482, 1487, 1812, 1830, 3063, 3068, 3089, 3108, 3145, 3149, 3184, 3850, 3860
Zero-point energy: 4.308 eV
Entropy at 298.15 K (vibrations below 60 cm^-1 counted as 60): 486.3 J/(mol K)
Rotational constants (GHz): 2.753, 0.350, 0.342

21
CC(=O)OCC(=O)OCB(O)O C5H9BO6
C 0.4474 1.4968 3.9046
C -0.0154 1.3595 2.4898
O 0.2590 2.0902 1.5762
O -0.8091 0.2703 2.3433
C -1.1836 0.0120 1.0053
C -0.0053 -0.5012 0.2044
O 1.0564 -0.8169 0.6600
O -0.3373 -0.5766 -1.0932
C 0.7001 -1.0761 -1.9706
B 0.1688 -0.9792 -3.4547
O -1.0453 -0.4476 -3.7504
O 0.9718 -1.4451 -4.4431
H 1.1456 0.6903 4.1207
H 0.9399 2.4538 4.0314
H -0.3937 1.4032 4.5866
H -1.9498 -0.7581 1.0440
H -1.5819 0.9029 0.5250
H 0.9477 -2.0994 -1.6877
H 1.6046 -0.4855 -1.8234
H -1.4989 -0.1556 -2.9564
H 0.5790 -1.3377 -5.3118

**CC(=O)OCC(=O)OCBr, C5H7BrO4**

Harmonic vibrations (cm^-1): 29, 43, 60, 68, 96, 114, 240, 280, 310, 342, 401, 501, 562, 602, 652, 672, 720, 858, 885, 980, 1006, 1056, 1062, 1074, 1133, 1192, 1275, 1290, 1306, 1336, 1408, 1423, 1469, 1480, 1481, 1487, 1813, 1845, 3068, 3091, 3133, 3144, 3150, 3186, 3224
Zero-point energy: 3.382 eV
Entropy at 298.15 K (vibrations below 60 cm^-1 counted as 60): 451.7 J/(mol K)
Rotational constants (GHz): 3.222, 0.331, 0.326

17
CC(=O)OCC(=O)OCBr C5H7BrO4
C 3.1713 0.2001 -0.6754
C 1.9012 -0.3317 -0.0942
O 1.6606 -0.4922 1.0722
O 1.0079 -0.6252 -1.0718
C -0.2509 -1.0458 -0.5892
C -1.0058 0.1097 0.0238
O -0.6995 1.2626 -0.0319
O -2.1210 -0.3636 0.6370
C -2.9655 0.6144 1.1806
Br -4.1634 1.3379 -0.1649
H 3.8998 0.3383 0.1147
H 3.5504 -0.4844 -1.4302
H 2.9634 1.1510 -1.1620
H -0.8078 -1.4092 -1.4491
H -0.1550 -1.8401 0.1478
H -3.5845 0.1269 1.9199
H -2.4014 1.4514 1.5726

**CC(=O)OCC(=O)OCC(=O)O, C6H8O6**

Harmonic vibrations (cm^-1): 31, 37, 58, 65, 77, 95, 122, 240, 283, 310, 325, 350, 439, 500, 529, 571, 602, 635, 649, 694, 737, 861, 882, 911, 1008, 1056, 1060, 1073, 1088, 1138, 1170, 1231, 1280, 1302, 1310, 1335, 1409, 1423, 1443, 1470, 1470, 1481, 1487, 1811, 1833, 1847, 3069, 3093, 3095, 3145, 3154, 3156, 3186, 3776
Zero-point energy: 4.054 eV
Entropy at 298.15 K (vibrations below 60 cm^-1 counted as 60): 474.2 J/(mol K)
Rotational constants (GHz): 2.654, 0.413, 0.409

20
CC(=O)OCC(=O)OCC(=O)O C6H8O6
C -0.4067 -2.9691 -2.4282
C -0.0219 -1.5626 -2.0989
O -0.5001 -0.5646 -2.5681
O 0.9637 -1.5352 -1.1703
C 1.2980 -0.2350 -0.7287
C 0.1945 0.3443 0.1233
O -0.7485 -0.2538 0.5543
O 0.4400 1.6500 0.3524
C -0.4545 2.2528 1.2664
C -0.1375 1.8244 2.6803
O 0.7648 1.1070 3.0052
O -1.0104 2.3810 3.5370
H 0.4752 -3.5456 -2.6964
H -0.8485 -3.4262 -1.5451
H -1.1219 -2.9658 -3.2422
H 2.1897 -0.3351 -0.1154
H 1.4964 0.4340 -1.5626
H -1.4868 1.9948 1.0399
H -0.3188 3.3267 1.1764
H -0.7668 2.0781 4.4206

**CC(=O)OCC(=O)OCC(C)(C)C, C9H16O4**

Harmonic vibrations (cm^-1): 28, 48, 56, 74, 84, 95, 118, 213, 233, 250, 265, 278, 287, 304, 323, 358, 374, 402, 430, 471, 535, 602, 607, 664, 734, 764, 862, 901, 930, 953, 956, 964, 972, 1003, 1029, 1059, 1060, 1073, 1091, 1129, 1223, 1257, 1265, 1280, 1306, 1312, 1347, 1397, 1402, 1408, 1411, 1425, 1440, 1472, 1481, 1485, 1488, 1489, 1494, 1497, 1513, 1517, 1528, 1805, 1820, 3025, 3029, 3034, 3067, 3067, 3092, 3100, 3103, 3107, 3111, 3118, 3120, 3131, 3144, 3152, 3184
Zero-point energy: 6.709 eV
Entropy at 298.15 K (vibrations below 60 cm^-1 counted as 60): 514.1 J/(mol K)
Rotational constants (GHz): 1.674, 0.403, 0.380

29
CC(=O)OCC(=O)OCC(C)(C)C C9H16O4
C -3.5234 3.0864 -0.1345
C -2.7698 1.8620 0.2764
O -2.5975 0.8752 -0.3898
O -2.2759 1.9956 1.5289
C -1.4493 0.9205 1.9341
C -0.1475 0.9172 1.1583
O 0.2531 1.8324 0.4937
O 0.4810 -0.2459 1.3594
C 1.7360 -0.4368 0.6755
C 1.5740 -1.3388 -0.5418
C 0.6240 -0.7065 -1.5559
C 1.0455 -2.7038 -0.1100
C 2.9618 -1.4936 -1.1602
H -4.0422 2.8971 -1.0668
H -4.2241 3.3755 0.6446
H -2.8133 3.9011 -0.2650
H -1.9475 -0.0365 1.7999
H -1.2369 1.0794 2.9880
H 2.1320 0.5362 0.3911
H 2.3924 -0.9036 1.4088
H 0.9800 0.2760 -1.8662
H 0.5526 -1.3421 -2.4394
H -0.3802 -0.5860 -1.1496
H 1.7278 -3.1813 0.5955
H 0.9418 -3.3584 -0.9757
H 0.0702 -2.6123 0.3658
H 3.3547 -0.5307 -1.4892
H 2.9141 -2.1518 -2.0276
H 3.6666 -1.9266 -0.4482